Calculated interaction energies (isolated molecules, molecules kept rigid in the shapes that they have in contact, zero with the same shapes far apart, ±0.4 kJ/mol)

CP(C)CS and dimethyl sulfide, CSC, S···S

{"distance_angstrom": 3.54, "interaction_energy_kj_per_mol": -11}
{"distance_angstrom": 3.74, "interaction_energy_kj_per_mol": -19}
{"distance_angstrom": 3.94, "interaction_energy_kj_per_mol": -20}
{"distance_angstrom": 4.14, "interaction_energy_kj_per_mol": -19}
{"distance_angstrom": 4.34, "interaction_energy_kj_per_mol": -17}
{"distance_angstrom": 4.64, "interaction_energy_kj_per_mol": -13}
{"distance_angstrom": 4.94, "interaction_energy_kj_per_mol": -10}
{"distance_angstrom": 5.44, "interaction_energy_kj_per_mol": -6}
{"distance_angstrom": 5.94, "interaction_energy_kj_per_mol": -4}
{"distance_angstrom": 6.94, "interaction_energy_kj_per_mol": -1}
{"distance_angstrom": 7.94, "interaction_energy_kj_per_mol": -1}
{"distance_angstrom": 9.94, "interaction_energy_kj_per_mol": 0}

CC#CF and benzene, c1ccccc1, C···C

{"distance_angstrom": 3.20, "interaction_energy_kj_per_mol": -5}
{"distance_angstrom": 3.40, "interaction_energy_kj_per_mol": -11}
{"distance_angstrom": 3.60, "interaction_energy_kj_per_mol": -12}
{"distance_angstrom": 3.80, "interaction_energy_kj_per_mol": -11}
{"distance_angstrom": 4.00, "interaction_energy_kj_per_mol": -10}
{"distance_angstrom": 4.30, "interaction_energy_kj_per_mol": -7}
{"distance_angstrom": 4.60, "interaction_energy_kj_per_mol": -6}
{"distance_angstrom": 5.10, "interaction_energy_kj_per_mol": -3}
{"distance_angstrom": 5.60, "interaction_energy_kj_per_mol": -2}
{"distance_angstrom": 6.60, "interaction_energy_kj_per_mol": -1}
{"distance_angstrom": 7.60, "interaction_energy_kj_per_mol": 0}
{"distance_angstrom": 9.60, "interaction_energy_kj_per_mol": 0}

N=C/C=C/CN and dimethyl ether, COC, H···O

{"distance_angstrom": 1.72, "interaction_energy_kj_per_mol": -10}
{"distance_angstrom": 1.92, "interaction_energy_kj_per_mol": -21}
{"distance_angstrom": 2.12, "interaction_energy_kj_per_mol": -23}
{"distance_angstrom": 2.32, "interaction_energy_kj_per_mol": -22}
{"distance_angstrom": 2.52, "interaction_energy_kj_per_mol": -19}
{"distance_angstrom": 2.82, "interaction_energy_kj_per_mol": -15}
{"distance_angstrom": 3.12, "interaction_energy_kj_per_mol": -12}
{"distance_angstrom": 3.62, "interaction_energy_kj_per_mol": -8}
{"distance_angstrom": 4.12, "interaction_energy_kj_per_mol": -6}
{"distance_angstrom": 5.12, "interaction_energy_kj_per_mol": -3}
{"distance_angstrom": 6.12, "interaction_energy_kj_per_mol": -1}
{"distance_angstrom": 8.12, "interaction_energy_kj_per_mol": 0}